Geometry and vibrations (calculated, gas phase, Å, at the energy minimum)

**Cc1ccc(CSCc2cccs2)cc1, C13H14S2**

29
Cc1ccc(CSCc2cccs2)cc1
C 1.7882 -0.5706 1.1739
C -1.7220 0.8739 1.0734
C 1.8506 -0.1179 -1.9341
S 3.4930 0.3596 -2.1318
H 2.2177 0.3572 0.7955
H -2.4451 -2.2005 2.2604
H 2.2495 -0.7851 2.1383
C 0.2962 -0.4432 1.3013
C -3.9967 -0.0569 1.6398
S 2.3204 -1.9390 0.1119
C -2.5023 -0.1795 1.5399
C 1.0018 0.8881 -2.3058
H -4.3743 -0.5732 2.5208
H 1.7343 -2.2539 -2.1274
C -0.4831 -1.5025 1.7701
H -4.3015 0.9862 1.6976
H 3.7941 2.6110 -3.0181
H -4.4807 -0.4977 0.7672
H 0.3970 -1.4964 -1.2597
C 3.0385 1.8986 -2.7338
H 1.1904 2.9473 -3.1075
C 1.4753 -1.4672 -1.4185
C -0.3403 0.7436 0.9525
H -2.1959 1.8084 0.8010
H -0.0051 -2.4376 2.0321
C 1.6826 2.0484 -2.7699
C -1.8586 -1.3694 1.8893
H -0.0724 0.7953 -2.2404
H 0.2482 1.5732 0.5820

Harmonic vibrations (cm^-1): 20, 27, 32, 49, 60, 86, 132, 174, 228, 289, 301, 325, 350, 377, 415, 474, 487, 530, 569, 607, 648, 657, 698, 710, 736, 750, 764, 781, 827, 838, 845, 854, 859, 871, 914, 935, 967, 986, 1009, 1041, 1059, 1065, 1097, 1128, 1152, 1179, 1202, 1214, 1226, 1242, 1256, 1278, 1290, 1327, 1348, 1391, 1417, 1440, 1461, 1469, 1482, 1496, 1502, 1554, 1576, 1623, 1664, 3038, 3049, 3050, 3102, 3103, 3105, 3127, 3166, 3168, 3183, 3186, 3206, 3221, 3253
Zero-point energy: 146.3 kcal/mol
Entropy at 298.15 K (vibrations below 60 cm^-1 counted as 60): 516.4 J/(mol K)
Rotational constants (GHz): 0.892, 0.293, 0.241

**ClCCSCOc1ccccc1, C9H11ClOS**

23
ClCCSCOc1ccccc1
H 1.9117 3.4698 2.8040
S -1.5961 -1.4355 0.2197
C 0.1755 2.4111 2.1219
O -0.0261 0.4194 -0.9774
H 0.4299 -2.1490 -0.8293
C -0.3788 1.5881 1.1423
Cl -0.0009 -4.5743 -2.3685
C 1.4929 2.8355 2.0368
H -2.0646 0.6920 -0.6864
H -0.2277 -3.3568 0.2719
H -1.5345 -0.4195 -1.9598
C 0.4068 1.1981 0.0637
H -0.4373 2.7132 2.9593
H -1.3989 1.2546 1.2475
C 1.7341 1.6135 -0.0273
C -0.4831 -2.6539 -0.5185
H 2.3208 1.2906 -0.8752
H -2.0186 -3.9197 -1.3540
H 3.3002 2.7491 0.8753
C -1.3388 -0.0792 -0.9470
H -1.4027 -2.6984 -2.4792
C -1.1352 -3.3774 -1.6751
C 2.2713 2.4288 0.9553

Harmonic vibrations (cm^-1): 17, 42, 47, 86, 99, 173, 219, 242, 290, 323, 375, 419, 490, 517, 570, 623, 701, 714, 740, 752, 763, 780, 795, 829, 900, 941, 977, 998, 1011, 1016, 1044, 1070, 1072, 1107, 1151, 1171, 1196, 1237, 1245, 1288, 1308, 1326, 1332, 1357, 1364, 1478, 1485, 1493, 1498, 1533, 1640, 1651, 3060, 3076, 3098, 3131, 3135, 3165, 3186, 3193, 3205, 3213, 3223
Zero-point energy: 114.6 kcal/mol
Entropy at 298.15 K (vibrations below 60 cm^-1 counted as 60): 464.8 J/(mol K)
Rotational constants (GHz): 1.664, 0.282, 0.260

**ClCSCBr, C2H4BrClS**

9
ClCSCBr
Cl 1.2826 0.7276 -1.7281
H -1.0430 1.0932 -1.8427
H -0.0014 -1.9285 1.3894
C -0.3666 0.8015 -1.0464
H 1.2159 -0.8965 0.5867
Br 0.0314 0.3627 2.3643
C 0.1922 -0.9618 0.9392
H -0.3530 1.5532 -0.2629
S -0.9581 -0.7514 -0.3995

Harmonic vibrations (cm^-1): 46, 141, 187, 271, 334, 591, 690, 747, 775, 801, 895, 1139, 1187, 1217, 1266, 1440, 1450, 3096, 3108, 3172, 3188
Zero-point energy: 36.8 kcal/mol
Entropy at 298.15 K (vibrations below 60 cm^-1 counted as 60): 354.8 J/(mol K)
Rotational constants (GHz): 3.345, 0.922, 0.794